Proton affinities, computed (isolated molecules, 298.15 K, from a machine-learned potential, ±0.5 kcal/mol)

COc1ccc(CN=CS(C)=O)cc1

| ion formed | atom | proton affinity (kcal/mol) |
| --- | --- | --- |
| COc1ccc(C[NH+]=CS(C)=O)cc1 | N | 227.0 |
| COc1ccc(CN=CS(C)=[OH+])cc1 | O | 221.6 |
| C[OH+]c1ccc(CN=CS(C)=O)cc1 | O | 189.7 |

C=CC(CF)OC(=O)CC=O

| ion formed | atom | proton affinity (kcal/mol) |
| --- | --- | --- |
| C=CC(CF)OC(=[OH+])CC=O | O | 206.7 |

NC1CC(=O)N1

| ion formed | atom | proton affinity (kcal/mol) |
| --- | --- | --- |
| NC1CC(=[OH+])N1 | O | 207.3 |
| [NH3+]C1CC(=O)N1 | N | 206.1 |